Computed electron affinities of radicals (isolated molecules, 298.15 K, ±2 kJ/mol)

radical: anion; electron affinity (kJ/mol)
C=CC(C)C[CH]C=O: C=CC(C)C[CH-]C=O; 180.5
NC(=O)CC=CC(=O)[CH]O: NC(=O)CC=CC(=O)[CH-]O; 224.5
NC(=O)[CH]C=CC(=O)CO: NC(=O)[CH-]C=CC(=O)CO; 258.6
COC(O)([CH]C=O)c1ccc(C#N)cc1: COC(O)([CH-]C=O)c1ccc(C#N)cc1; 290.2
NC(=O)CC=CC(=O)C[O]: NC(=O)CC=CC(=O)C[O-]; 310.9
[NH]C(=O)CC=CC(=O)CO: [NH-]C(=O)CC=CC(=O)CO; 331.5
COC([O])(CC=O)c1ccc(C#N)cc1: COC([O-])(CC=O)c1ccc(C#N)cc1; 345.2